Computed geometry and vibrations of C/C=C/c1ccncc1Cl, C8H8ClN (isolated molecules, Å, at the energy minimum)

18
C8H8ClN
C -0.218 -0.032 -0.566
N -0.082 -1.288 -3.103
H 1.895 -1.656 -2.670
Cl -2.856 0.540 -0.974
H 1.360 1.516 3.349
H 1.281 -0.412 1.657
C 0.962 -0.604 -1.053
C -0.299 0.616 0.746
C 0.424 1.013 3.104
C -1.317 -0.113 -1.423
H 0.240 0.280 3.891
C -1.209 -0.738 -2.661
H -2.074 -0.790 -3.309
H -1.094 1.339 0.878
H 1.869 -0.552 -0.468
H -0.378 1.748 3.123
C 0.982 -1.213 -2.295
C 0.514 0.346 1.772

Vibrational wavenumbers, cm⁻¹: 64, 110, 124, 183, 198, 265, 299, 338, 432, 441, 473, 557, 629, 732, 747, 814, 843, 864, 942, 964, 990, 995, 1054, 1069, 1119, 1130, 1190, 1242, 1257, 1322, 1333, 1342, 1418, 1432, 1488, 1497, 1513, 1582, 1629, 1708, 3035, 3096, 3126, 3152, 3177, 3180, 3186, 3205
Zero-point energy: 87.9 kcal/mol
Entropy at 298.15 K (vibrations below 60 cm^-1 counted as 60): 402.4 J/(mol K)
Rotational constants (GHz): 1.577, 0.856, 0.559